Reaction enthalpies from bond strengths, computed (isolated molecules, 298.15 K, bond dissociation enthalpies in kJ/mol, from a machine-learned potential, ±2 kJ/mol)

CCC(N)C(=O)OCCN + hydrogen chloride, Cl -> CC(Cl)C(N)C(=O)OCCN + hydrogen, [H][H]: ΔH 58.3 kJ/mol
  broken: C-H in CCC(N)C(=O)OCCN 417.5, Cl-H in hydrogen chloride, Cl 431.1
  formed: C-Cl in CC(Cl)C(N)C(=O)OCCN 354.9, H-H in hydrogen, [H][H] 435.4

CCC(N)C(=O)OCCO + hydrogen bromide, Br -> bromoethane, CCBr + NCC(=O)OCCO: ΔH 24.9 kJ/mol
  broken: C-C in CCC(N)C(=O)OCCO 294.2, Br-H in hydrogen bromide, Br 364.7
  formed: C-Br in bromoethane, CCBr 296.5, C-H in NCC(=O)OCCO 337.5

CCC(N)C(=O)OCCc1ccccc1 + hydrogen chloride, Cl -> chloromethylbenzene, ClCc1ccccc1 + CCC(N)C(=O)OC: ΔH 41.6 kJ/mol
  broken: C-C in CCC(N)C(=O)OCCc1ccccc1 326.1, Cl-H in hydrogen chloride, Cl 431.1
  formed: C-Cl in chloromethylbenzene, ClCc1ccccc1 299.6, C-H in CCC(N)C(=O)OC 416.0

CCC(N)C(=O)OCCl + chlorine, ClCl -> hydrogen chloride, Cl + CC(Cl)C(N)C(=O)OCCl: ΔH -123.6 kJ/mol
  broken: H-C in CCC(N)C(=O)OCCl 418.0, Cl-Cl in chlorine, ClCl 242.0
  formed: H-Cl in hydrogen chloride, Cl 431.1, C-Cl in CC(Cl)C(N)C(=O)OCCl 352.5

CCC(N)C(=O)OCc1ccccc1 + hydrogen bromide, Br -> bromobenzene, Brc1ccccc1 + CCC(N)C(=O)OC: ΔH 33.7 kJ/mol
  broken: C-C in CCC(N)C(=O)OCc1ccccc1 428.3, Br-H in hydrogen bromide, Br 364.7
  formed: C-Br in bromobenzene, Brc1ccccc1 343.3, C-H in CCC(N)C(=O)OC 416.0

CCCOC(=O)C(N)C(=O)O + water, O -> CC(O)COC(=O)C(N)C(=O)O + hydrogen, [H][H]: ΔH 82.9 kJ/mol
  broken: C-H in CCCOC(=O)C(N)C(=O)O 417.8, O-H in water, O 496.4
  formed: C-O in CC(O)COC(=O)C(N)C(=O)O 395.9, H-H in hydrogen, [H][H] 435.4